Computed geometry (isolated molecules, Å, at the energy minimum)

CN(C)[C@H]1NCCS1, C5H12N2S

Rotational constants (GHz): 2.946, 1.338, 1.159

20
CN(C)[C@H]1NCCS1 C5H12N2S
C 0.2594 0.9724 1.6844
N 1.0529 0.8017 0.4780
C 1.4166 2.0849 -0.0930
C 0.4662 -0.0609 -0.5010
N 0.2713 -1.3896 0.0378
C -0.7574 -2.1123 -0.6888
C -1.9466 -1.1710 -0.6956
S -1.2276 0.4330 -1.1386
H -0.0253 -0.0019 2.0683
H 0.8657 1.4867 2.4278
H -0.6470 1.5615 1.4970
H 1.9935 2.6530 0.6345
H 2.0315 1.9344 -0.9794
H 0.5346 2.6780 -0.3740
H 1.1177 -0.0310 -1.3792
H 1.1546 -1.8806 0.0633
H -0.4768 -2.3491 -1.7227
H -0.9850 -3.0407 -0.1651
H -2.4101 -1.1237 0.2873
H -2.6884 -1.4448 -1.4411

CN(C)[C@H]1NCN[C@H]2CC[C@H]12, C8H17N3

Rotational constants (GHz): 1.693, 0.936, 0.638

28
CN(C)[C@H]1NCN[C@H]2CC[C@H]12 C8H17N3
C -0.2243 -0.5057 2.5076
N -0.3865 -1.3017 1.3033
C 0.2142 -2.6137 1.4995
C 0.1822 -0.6336 0.1496
N -0.2069 -1.3935 -1.0492
C 0.1772 -0.8082 -2.3340
N -0.1798 0.6002 -2.5855
C 0.2502 1.2977 -1.3978
C -0.0710 2.7231 -0.9329
C 0.0965 2.1592 0.5146
C -0.3037 0.7836 -0.0708
H 0.8339 -0.3064 2.7399
H -0.6577 -1.0460 3.3472
H -0.7416 0.4448 2.4090
H -0.2913 -3.1191 2.3207
H 1.2849 -2.5386 1.7452
H 0.1085 -3.2051 0.5959
H 1.2878 -0.6329 0.1946
H -1.2136 -1.5120 -1.0041
H -0.2533 -1.4249 -3.1193
H 1.2639 -0.8702 -2.4108
H -1.1888 0.6749 -2.6712
H 1.3407 1.1924 -1.3552
H 0.5743 3.5342 -1.2607
H -1.1142 2.9810 -1.1174
H -0.5259 2.5813 1.2994
H 1.1415 2.1850 0.8230
H -1.3972 0.7541 -0.1407

CN(C)[C@H]1NCN[C@@H]2CC[C@H]21, C8H17N3

Rotational constants (GHz): 1.654, 0.988, 0.680

28
CN(C)[C@H]1NCN[C@@H]2CC[C@H]21 C8H17N3
C 0.0399 -2.3799 -1.6194
N -0.1622 -1.6028 -0.3996
C 0.2203 -2.4421 0.7287
C 0.6416 -0.3923 -0.3989
N 0.4140 0.3459 -1.6585
C 0.7163 1.7694 -1.5300
N -0.1625 2.5431 -0.6195
C -0.7048 1.6144 0.3512
C -0.9424 1.8839 1.8484
C -0.4889 0.4127 2.0710
C 0.3164 0.5649 0.7555
H -0.2880 -1.8316 -2.4956
H -0.5404 -3.2978 -1.5426
H 1.0979 -2.6464 -1.7600
H 1.2606 -2.7903 0.6377
H -0.4295 -3.3145 0.7632
H 0.1223 -1.9029 1.6651
H 1.7138 -0.6561 -0.3776
H -0.5661 0.2375 -1.8985
H 1.7440 1.8423 -1.1737
H 0.6769 2.2287 -2.5153
H -0.9049 2.9681 -1.1585
H -1.5903 1.0834 -0.0223
H -0.2019 2.5824 2.2344
H -1.9393 2.1722 2.1727
H 0.0552 0.1710 2.9806
H -1.3294 -0.2682 1.9459
H 1.2314 1.1051 1.0155

CN(C)[C@H]1O[C@H](NN)SC[C@@H]1S(=O)(=O)c1cccc2oncc12, C13H18N4O4S2

Rotational constants (GHz): 0.351, 0.178, 0.177

41
CN(C)[C@H]1O[C@H](NN)SC[C@@H]1S(=O)(=O)c1cccc2oncc12 C13H18N4O4S2
C -2.4308 1.5508 -1.0162
N -1.5099 0.4372 -0.8219
C -1.6933 -0.5810 -1.8489
C -0.1444 0.7979 -0.6761
O 0.2876 1.4980 -1.8576
C 1.6521 1.7386 -2.0009
N 2.4006 0.5076 -2.1254
N 3.7816 0.7066 -2.3927
S 2.2596 2.8836 -0.6892
C 1.6465 1.9124 0.7020
C 0.1499 1.6531 0.5608
S -0.4994 0.9408 2.0950
O 0.3610 1.3996 3.1472
O -1.9068 1.1997 2.1531
C -0.2628 -0.8006 1.9420
C 0.9736 -1.3506 2.2378
C 1.1932 -2.7316 2.0943
C 0.1917 -3.5850 1.6625
C -1.0443 -3.0048 1.3926
O -2.1521 -3.6470 0.9773
N -3.1787 -2.6905 0.8429
C -2.6779 -1.5345 1.1625
C -1.2975 -1.6457 1.5250
H -2.3655 2.2500 -0.1877
H -2.2536 2.0783 -1.9582
H -3.4434 1.1506 -1.0272
H -1.0168 -1.4144 -1.6595
H -1.5034 -0.1988 -2.8565
H -2.7147 -0.9540 -1.7967
H 0.4201 -0.1370 -0.5923
H 1.7769 2.2966 -2.9274
H 2.3494 -0.0406 -1.2777
H 4.1159 1.5347 -1.9034
H 3.8823 0.8589 -3.3869
H 1.8469 2.4876 1.6014
H 2.1987 0.9728 0.7808
H -0.3794 2.6057 0.4944
H 1.7630 -0.7107 2.6061
H 2.1661 -3.1345 2.3355
H 0.3515 -4.6468 1.5524
H -3.2932 -0.6531 1.1371